Computed positions (Å) and forces (eV/Å, ±0.009), a distorted molecule. Atoms in the order of the SMILES, hydrogens last

# Nc1nc(=O)[nH]cc1F

Energy above the relaxed shape: 0.228 eV

Positions:
N1 0.901 -1.943 -0.706
C2 0.494 -0.741 -0.330
N3 1.227 0.325 -0.477
C4 0.791 1.532 -0.140
O5 1.457 2.568 -0.249
N6 -0.475 1.635 0.418
C7 -1.273 0.575 0.650
C8 -0.834 -0.677 0.258
F9 -1.582 -1.748 0.387
H10 1.822 -2.057 -1.066
H11 0.367 -2.758 -0.556
H12 -0.763 2.547 0.704
H13 -2.209 0.710 1.075

Forces:
N1 0.973 -0.381 -0.482
C2 -1.776 0.358 0.797
N3 0.899 -1.731 -0.763
C4 0.845 2.814 0.440
O5 -0.689 -0.948 -0.014
N6 -0.368 -0.046 0.213
C7 1.565 -2.396 -1.272
C8 0.690 3.081 0.165
F9 -0.521 -1.094 0.127
H10 0.419 0.105 -0.182
H11 -0.587 -0.447 0.223
H12 0.035 0.328 0.030
H13 -1.486 0.356 0.717

Bond to hydrogen, length, relaxed length, force on H away from its neighbour:
N1–H10 0.995 1.003 0.441
N1–H11 0.986 1.001 0.721
N6–H12 0.998 1.004 0.298
C7–H13 1.037 1.079 1.682